**Calculated deprotonation enthalpies (isolated molecules, 298.15 K, ±1.9 kJ/mol)**

CS(=O)(=O)N1CC1Cl

| ion formed | atom | deprotonation enthalpy (kJ/mol) |
| --- | --- | --- |
| [CH2-]S(=O)(=O)N1CC1Cl | C | 1493.6 |

CC=NCC=O

| ion formed | atom | deprotonation enthalpy (kJ/mol) |
| --- | --- | --- |
| CC=N[CH-]C=O | C | 1469.4 |

C=C(C)C=C(O)CC

| ion formed | atom | deprotonation enthalpy (kJ/mol) |
| --- | --- | --- |
| C=C(C)C=C([O-])CC | O | 1453.5 |

COC(=O)CN=C=O

| ion formed | atom | deprotonation enthalpy (kJ/mol) |
| --- | --- | --- |
| COC(=O)[CH-]N=C=O | C | 1491.5 |

CCCC(O)CC(=O)O

| ion formed | atom | deprotonation enthalpy (kJ/mol) |
| --- | --- | --- |
| CCCC(O)CC(=O)[O-] | O | 1404.7 |
| CCCC(O)[CH-]C(=O)O | C | 1510.3 |